Calculated positions (Å) and forces (eV/Å, ±0.009), distorted molecules. Atoms in the order of the SMILES, hydrogens last

# COC(=O)CC(=O)OOC(C)=O

Energy above the relaxed shape: 0.342 eV

{"atoms": ["C", "O", "C", "O", "C", "C", "O", "O", "O", "C", "C", "O", "H", "H", "H", "H", "H", "H", "H", "H"],
 "positions": [[3.372, 1.941, -0.667], [2.087, 1.757, -0.188], [1.151, 1.678, -1.319], [1.46, 1.812, -2.471], [-0.254, 1.432, -0.826], [-0.339, 0.13, -0.069], [0.28, -0.865, -0.273], [-1.303, 0.273, 0.896], [-1.485, -0.96, 1.597], [-2.257, -1.822, 0.845], [-2.371, -3.111, 1.598], [-2.713, -1.549, -0.221], [3.487, 2.882, -1.197], [3.699, 1.125, -1.305], [3.929, 1.95, 0.263], [-0.576, 2.253, -0.189], [-0.92, 1.363, -1.682], [-1.468, -3.691, 1.417], [-3.232, -3.655, 1.224], [-2.459, -2.935, 2.666]],
 "forces": [[1.416, 0.155, 0.461], [-3.737, -0.366, -2.854], [1.214, 0.129, 1.428], [0.143, -0.064, 1.085], [0.261, 0.016, 0.192], [0.03, -0.048, 0.054], [-0.01, 0.01, -0.032], [-0.003, 0.024, -0.004], [0.017, 0.021, -0.005], [-0.035, -0.022, -0.044], [-0.019, 0.015, -0.014], [0.028, -0.009, 0.039], [0.004, 0.072, -0.045], [-0.008, -0.06, -0.035], [0.644, 0.095, -0.202], [0.015, 0.019, 0.008], [0.018, 0.011, -0.039], [0.008, -0.005, -0.005], [0.009, 0.005, 0.006], [0.001, -0.001, 0.005]]}

# NCCOC(=O)OC[N+](=O)[O-]

Energy above the relaxed shape: 0.370 eV

{"atoms": ["N", "C", "C", "O", "C", "O", "O", "C", "N", "O", "O", "H", "H", "H", "H", "H", "H", "H", "H"],
 "positions": [[0.692, 2.767, -0.324], [1.628, 1.571, -0.329], [1.268, 0.738, -1.463], [-0.059, 0.135, -1.354], [-0.171, -0.848, -0.588], [0.706, -1.426, 0.028], [-1.455, -1.197, -0.487], [-1.759, -2.169, 0.469], [-1.785, -1.51, 1.862], [-1.428, -0.363, 1.986], [-2.137, -2.263, 2.74], [0.9, 3.414, 0.426], [-0.266, 2.46, -0.107], [1.582, 1.028, 0.6], [2.642, 1.972, -0.453], [1.254, 1.297, -2.422], [1.982, -0.107, -1.535], [-1.049, -2.942, 0.578], [-2.733, -2.547, 0.31]],
 "forces": [[-0.133, -0.745, 0.187], [-0.992, 2.737, 1.113], [0.639, -1.8, -2.01], [0.321, 3.125, -2.052], [1.273, -2.854, 2.98], [-0.319, 0.288, -0.457], [-1.475, -0.709, -0.046], [0.513, 1.899, 0.413], [0.173, -0.399, -0.751], [0.018, 0.36, -0.074], [-0.258, -0.32, 0.512], [0.345, -0.131, -0.003], [0.629, -0.051, -0.265], [0.089, -0.379, 0.317], [-0.246, -0.28, -0.12], [-0.17, -0.347, 0.78], [-0.36, 0.439, -0.116], [0.892, -0.682, -0.122], [-0.938, -0.151, -0.286]]}